Conformers (computed, isolated molecules, atoms numbered as in the SMILES, hydrogens last, ±0.1 kcal/mol)

NNc1noc(C#CC(=O)OC/C=N/O)c1Cl

| conformer | shape | relative energy (kcal/mol) |
| --- | --- | --- |
| 1 | H18-N1-N2-C3 -83°; N1-N2-C3-N4 16°; C8-C9-O11-C12 -179°; C9-O11-C12-C13 -77°; O11-C12-C13-N14 -113° | 0.00 |
| 2 | H18-N1-N2-C3 -83°; N1-N2-C3-N4 16°; C8-C9-O11-C12 -178°; C9-O11-C12-C13 -76°; O11-C12-C13-N14 -115° | 0.03 |
| 3 | H18-N1-N2-C3 -31°; N1-N2-C3-N4 -15°; C8-C9-O11-C12 -179°; C9-O11-C12-C13 -78°; O11-C12-C13-N14 -114° | 0.07 |
| 4 | H18-N1-N2-C3 -84°; N1-N2-C3-N4 16°; C8-C9-O11-C12 180°; C9-O11-C12-C13 -175°; O11-C12-C13-N14 -123° | 0.30 |
| 5 | H18-N1-N2-C3 -31°; N1-N2-C3-N4 -15°; C8-C9-O11-C12 178°; C9-O11-C12-C13 -87°; O11-C12-C13-N14 127° | 2.04 |

NNc1noc(C#CC(=O)OC/C=N\O)c1Cl

| conformer | shape | relative energy (kcal/mol) |
| --- | --- | --- |
| 1 | H18-N1-N2-C3 83°; N1-N2-C3-N4 -15°; C8-C9-O11-C12 180°; C9-O11-C12-C13 -179°; O11-C12-C13-N14 -180° | 0.00 |
| 2 | H18-N1-N2-C3 82°; N1-N2-C3-N4 -16°; C8-C9-O11-C12 179°; C9-O11-C12-C13 76°; O11-C12-C13-N14 174° | 0.17 |
| 3 | H18-N1-N2-C3 31°; N1-N2-C3-N4 15°; C8-C9-O11-C12 -180°; C9-O11-C12-C13 -76°; O11-C12-C13-N14 -172° | 0.28 |
| 4 | H18-N1-N2-C3 83°; N1-N2-C3-N4 -15°; C8-C9-O11-C12 180°; C9-O11-C12-C13 74°; O11-C12-C13-N14 92° | 1.37 |
| 5 | H18-N1-N2-C3 31°; N1-N2-C3-N4 15°; C8-C9-O11-C12 180°; C9-O11-C12-C13 69°; O11-C12-C13-N14 77° | 1.43 |